# Vibrations (calculated, isolated molecules, harmonic)

## F[C@@H]1NCC[C@@H]2CCC[C@H]21, C8H14FN

Harmonic vibrations (cm^-1): 70, 128, 170, 225, 250, 336, 408, 424, 456, 491, 555, 599, 642, 769, 834, 848, 899, 914, 918, 945, 975, 1013, 1036, 1042, 1064, 1114, 1134, 1145, 1153, 1176, 1196, 1213, 1232, 1268, 1277, 1280, 1306, 1318, 1328, 1338, 1349, 1368, 1373, 1391, 1410, 1447, 1487, 1493, 1496, 1503, 1515, 1522, 2947, 2952, 2978, 3032, 3037, 3042, 3045, 3068, 3088, 3092, 3094, 3108, 3122, 3529
Zero-point energy: 135.8 kcal/mol
Entropy at 298.15 K (vibrations below 60 cm^-1 counted as 60): 383.7 J/(mol K)
Rotational constants (GHz): 1.909, 1.252, 0.805

## F[C@@H]1NCC[C@H]2CCC[C@@H]21, C8H14FN

Harmonic vibrations (cm^-1): 72, 132, 162, 225, 270, 330, 392, 416, 472, 554, 582, 620, 705, 761, 788, 803, 876, 900, 914, 927, 945, 984, 1002, 1027, 1055, 1092, 1122, 1142, 1150, 1187, 1197, 1209, 1248, 1259, 1274, 1290, 1320, 1321, 1329, 1340, 1350, 1361, 1377, 1404, 1417, 1450, 1488, 1495, 1504, 1515, 1520, 1523, 2999, 3007, 3024, 3031, 3039, 3059, 3069, 3083, 3088, 3091, 3092, 3103, 3120, 3564
Zero-point energy: 136.1 kcal/mol
Entropy at 298.15 K (vibrations below 60 cm^-1 counted as 60): 381.8 J/(mol K)
Rotational constants (GHz): 2.118, 1.225, 0.894